# Geometry and vibrations of C1=CNC=CC1, C5H7N (calculated, isolated molecules, Å, at the energy minimum)

Vibrational wavenumbers, cm⁻¹: 121, 425, 431, 510, 554, 624, 719, 732, 890, 942, 947, 979, 979, 991, 1046, 1121, 1223, 1225, 1244, 1363, 1403, 1455, 1505, 1506, 1687, 1741, 2980, 3024, 3192, 3193, 3214, 3216, 3658
Zero-point energy: 292.1 kJ/mol
Entropy at 298.15 K (vibrations below 60 cm^-1 counted as 60): 305.1 J/(mol K)
Rotational constants (GHz): 5.554, 5.123, 2.727

13
C5H7N
H 0.915 -2.141 -0.961
H 1.529 -0.121 -1.951
H -0.422 0.163 2.123
C -0.341 -1.208 0.468
H -0.831 2.220 0.472
C 0.501 1.148 -0.713
C 0.561 -1.221 -0.519
N 1.125 -0.056 -1.036
C -0.402 1.250 0.267
C -0.818 0.070 1.105
H -1.906 0.052 1.216
H 0.810 1.999 -1.300
H -0.721 -2.152 0.829